# Bond dissociation enthalpies (calculated, isolated molecules, 298.15 K, some bonds left out, machine-learned potential, ±0.6 kcal/mol)

## C(#CC1CCCC1)c1cccc2[nH]ncc12

bond,radicals formed,bond dissociation enthalpy (kcal/mol)
C-H,C(#Cc1cccc2[nH]ncc12)[C]1CCCC1 + [H] (hydrogen atom),81.4
C-H,C(#CC1C[CH]CC1)c1cccc2[nH]ncc12 + [H] (hydrogen atom),96.4
C-H,C(#CC1[CH]CCC1)c1cccc2[nH]ncc12 + [H] (hydrogen atom),97.6
N-H,C(#CC1CCCC1)c1cccc2c1C=N[N]2 + [H] (hydrogen atom),98.4
C-H,C(#CC1CCCC1)c1c[c]cc2[nH]ncc12 + [H] (hydrogen atom),112.9
C-H,C(#CC1CCCC1)c1cc[c]c2[nH]ncc12 + [H] (hydrogen atom),114.2
C-H,C(#CC1CCCC1)c1[c]ccc2[nH]ncc12 + [H] (hydrogen atom),114.5
C-H,C(#CC1CCCC1)c1cccc2[nH]n[c]c12 + [H] (hydrogen atom),117.7
C-C,[C]#CC1CCCC1 + [c]1cccc2[nH]ncc12,141.1

## C(#CC1CCCCC1)c1ccccn1

bond,radicals formed,bond dissociation enthalpy (kcal/mol)
C-H,C(#Cc1ccccn1)[C]1CCCCC1 + [H] (hydrogen atom),84.1
C-H,C(#CC1C[CH]CCC1)c1ccccn1 + [H] (hydrogen atom),98.9
C-H,C(#CC1CC[CH]CC1)c1ccccn1 + [H] (hydrogen atom),99.0
C-H,C(#CC1[CH]CCCC1)c1ccccn1 + [H] (hydrogen atom),100.2
C-H,C(#CC1CCCCC1)c1ccc[c]n1 + [H] (hydrogen atom),106.9
C-H,C(#CC1CCCCC1)c1c[c]ccn1 + [H] (hydrogen atom),111.9
C-H,C(#CC1CCCCC1)c1cc[c]cn1 + [H] (hydrogen atom),113.4
C-H,C(#CC1CCCCC1)c1[c]cccn1 + [H] (hydrogen atom),113.5
C-C,[C]#CC1CCCCC1 + [c]1ccccn1,133.1

## C(#CC1CSCCC2CCCNC2C1)c1cccnc1

bond,radicals formed,bond dissociation enthalpy (kcal/mol)
C-H,C(#Cc1cccnc1)[C]1CSCCC2CCCNC2C1 + [H] (hydrogen atom),80.2
C-H,C(#CC1CSCCC2CCCN[C]2C1)c1cccnc1 + [H] (hydrogen atom),90.4
C-H,C(#CC1CSCCC2CC[CH]NC2C1)c1cccnc1 + [H] (hydrogen atom),93.2
N-H,C(#CC1CSCCC2CCC[N]C2C1)c1cccnc1 + [H] (hydrogen atom),93.4
C-H,C(#CC1CSCC[C]2CCCNC2C1)c1cccnc1 + [H] (hydrogen atom),94.0
C-H,C(#CC1CSC[CH]C2CCCNC2C1)c1cccnc1 + [H] (hydrogen atom),94.9
C-H,C(#CC1[CH]SCCC2CCCNC2C1)c1cccnc1 + [H] (hydrogen atom),95.0
C-H,C(#CC1CS[CH]CC2CCCNC2C1)c1cccnc1 + [H] (hydrogen atom),96.6
C-H,C(#CC1CSCCC2[CH]CCNC2C1)c1cccnc1 + [H] (hydrogen atom),98.1
C-H,C(#CC1CSCCC2C[CH]CNC2C1)c1cccnc1 + [H] (hydrogen atom),99.4
C-H,C(#CC1[CH]C2NCCCC2CCSC1)c1cccnc1 + [H] (hydrogen atom),100.2
C-H,C(#CC1CSCCC2CCCNC2C1)c1cc[c]nc1 + [H] (hydrogen atom),107.7
C-H,C(#CC1CSCCC2CCCNC2C1)c1[c]nccc1 + [H] (hydrogen atom),108.2
C-H,C(#CC1CSCCC2CCCNC2C1)c1c[c]cnc1 + [H] (hydrogen atom),113.2
C-H,C(#CC1CSCCC2CCCNC2C1)c1[c]ccnc1 + [H] (hydrogen atom),113.4
C-C,[C]#Cc1cccnc1 + [CH]1CSCCC2CCCNC2C1,118.5
C-C,[C]#CC1CSCCC2CCCNC2C1 + [c]1cccnc1,140.4

## C(#CC1Cc2ncsc21)c1nnco1

bond,radicals formed,bond dissociation enthalpy (kcal/mol)
C-H,C(#Cc1nnco1)[C]1Cc2ncsc21 + [H] (hydrogen atom),80.6
C-H,C(#CC1[CH]c2ncsc21)c1nnco1 + [H] (hydrogen atom),95.6
C-H,C(#CC1Cc2n[c]sc21)c1nnco1 + [H] (hydrogen atom),111.7
C-C,[C]#Cc1nnco1 + [CH]1Cc2ncsc21,118.3
C-H,C(#CC1Cc2ncsc21)c1nn[c]o1 + [H] (hydrogen atom),120.7
C-C,[C]#CC1Cc2ncsc21 + [c]1nnco1,146.2